Computed enthalpies of homolysis (isolated molecules, 298.15 K, machine-learned potential, ±0.02 eV):

**CN(C)COC(=O)C(O)C=O**

bond: radicals formed; enthalpy of homolysis (eV)
- O-H: CN(C)COC(=O)C([O])C=O + [H]; 4.773
- C-O: CN(C)C[O] + O=[C]C(O)C=O; 4.344
- C-H: CN(C)[CH]OC(=O)C(O)C=O + [H]; 4.175
- C-H: [CH2]N(C)COC(=O)C(O)C=O + [H]; 4.121
- C-H: CN(C)COC(=O)C(O)[C]=O + [H]; 3.893
- C-O: [CH2]N(C)C + [O]C(=O)C(O)C=O; 3.827
- C-O: CN(C)COC(=O)[CH]C=O + [OH]; 3.721
- C-N: C[N]C + [CH2]OC(=O)C(O)C=O; 3.696
- C-N: [CH3] + C[N]COC(=O)C(O)C=O; 3.572
- C-H: CN(C)COC(=O)[C](O)C=O + [H]; 3.313
- C-C: CN(C)CO[C]=O + O=C[CH]O; 2.979
- C-C: CN(C)COC(=O)[CH]O + [CH]=O; 2.895

**CN(C)COC(=O)C(O)CN**

- O-H: CN(C)COC(=O)C([O])CN + [H]; 4.746
- C-O: CN(C)C[O] + NCC(O)[C]=O; 4.410
- N-H: CN(C)COC(=O)C(O)C[NH] + [H]; 4.398
- C-H: CN(C)[CH]OC(=O)C(O)CN + [H]; 4.225
- C-O: CN(C)COC(=O)[CH]CN + [OH]; 4.039
- C-H: [CH2]N(C)COC(=O)C(O)CN + [H]; 4.027
- C-H: CN(C)COC(=O)C(O)[CH]N + [H]; 4.026
- C-N: [CH2]C(O)C(=O)OCN(C)C + [NH2]; 3.840
- C-C: CN(C)CO[C]=O + NC[CH]O; 3.771
- C-O: [CH2]N(C)C + NCC(O)C([O])=O; 3.752
- C-H: CN(C)COC(=O)[C](O)CN + [H]; 3.670
- C-N: C[N]C + [CH2]OC(=O)C(O)CN; 3.670
- C-N: [CH3] + C[N]COC(=O)C(O)CN; 3.578
- C-C: CN(C)COC(=O)[CH]O + [CH2]N; 3.072